# Bonds broken and formed, computed (gas phase, 298.15 K, bond dissociation enthalpies in kJ/mol, machine-learned potential, ±2 kJ/mol)

COC1CC(C(C)C)CCC1=O + hydrogen fluoride, F -> CC(C)F + COC1CCCCC1=O; broken C-C in COC1CC(C(C)C)CCC1=O 359.5, F-H in hydrogen fluoride, F 570.3; formed C-F in CC(C)F 482.4, C-H in COC1CCCCC1=O 416.7; ΔH 929.8 - 899.1 = 30.7 kJ/mol

O=CC=COCC(=O)O + hydrogen peroxide, OO -> O=CC=CO + O=C(O)COO; broken C-O in O=CC=COCC(=O)O 433.7, O-O in hydrogen peroxide, OO 209.5; formed C-O in O=CC=CO 498.0, O-O in O=C(O)COO 196.7; ΔH 643.2 - 694.7 = -51.5 kJ/mol

CC(C)COC(=O)CC#N + chlorine, ClCl -> N#CCC(=O)OCCl + CC(C)Cl; broken C-C in CC(C)COC(=O)CC#N 376.2, Cl-Cl in chlorine, ClCl 242.0; formed C-Cl in N#CCC(=O)OCCl 344.5, C-Cl in CC(C)Cl 356.8; ΔH 618.2 - 701.3 = -83.1 kJ/mol

CC(C)(C)CCCCCO + methane, C -> ethanol, CCO + CCCCC(C)(C)C; broken C-C in CC(C)(C)CCCCCO 360.5, C-H in methane, C 438.0; formed C-C in ethanol, CCO 363.9, C-H in CCCCC(C)(C)C 424.0; ΔH 798.5 - 787.9 = 10.6 kJ/mol